Computed positions (Å) and forces (eV/Å, ±0.009), distorted molecules. Atoms in the order of the SMILES, hydrogens last

**COc1ccc([SiH2]OCN(C)C)cc1**

Energy above the relaxed shape: 2.341 eV

31
positions, forces
C 4.736 -1.613 -0.893 3.929 -3.552 -2.082
O 4.420 -0.422 -0.539 -8.513 3.746 3.750
C 2.756 -0.677 -0.006 1.760 1.495 -0.318
C 2.107 -1.908 -0.019 1.042 0.218 -0.309
C 0.789 -1.985 0.431 -0.083 0.093 0.039
C 0.091 -0.866 0.885 0.267 0.109 -0.092
Si -1.660 -1.041 1.466 -0.268 -0.001 0.061
O -2.826 -0.820 0.315 0.080 -0.040 0.031
C -3.295 0.482 0.070 0.008 0.043 -0.010
N -2.190 1.392 -0.121 -0.014 -0.016 0.034
C -1.551 1.184 -1.411 0.034 -0.001 -0.002
C -2.605 2.774 0.037 0.008 0.011 -0.026
C 0.778 0.360 0.890 -0.261 -0.073 0.079
C 2.086 0.460 0.455 0.979 -0.115 -0.353
H 4.827 -2.376 -0.117 -0.134 -0.053 0.255
H 5.724 -1.259 -1.169 1.354 -1.822 -0.849
H 4.245 -2.042 -1.767 -0.275 0.021 -0.132
H 2.606 -2.800 -0.363 0.031 -0.068 -0.030
H 0.303 -2.954 0.424 0.040 -0.009 -0.018
H -1.921 -0.118 2.591 0.037 -0.009 -0.012
H -1.836 -2.445 1.884 0.030 0.013 -0.016
H -3.878 0.841 0.923 -0.001 -0.004 -0.002
H -3.949 0.426 -0.810 0.001 -0.007 0.002
H -1.287 0.135 -1.521 -0.006 0.013 -0.011
H -0.637 1.774 -1.463 -0.024 -0.011 -0.011
H -2.210 1.476 -2.241 0.005 -0.005 -0.005
H -1.735 3.422 -0.059 -0.012 -0.002 0.001
H -3.343 3.083 -0.718 0.006 -0.003 0.004
H -3.038 2.919 1.025 -0.001 0.005 0.016
H 0.267 1.252 1.233 0.029 -0.011 -0.018
H 2.614 1.402 0.463 -0.048 0.036 0.024

Bond to hydrogen, length, relaxed length, force on H away from its neighbour:
C1–H15 1.092 1.092 0.207
C1–H16 1.085 1.085 0.854
C1–H17 1.090 1.090 0.221
C4–H18 1.078 1.078 0.080
C5–H19 1.084 1.084 -0.010
Si7–H20 1.478 1.478 -0.021
Si7–H21 1.475 1.475 -0.020
C9–H22 1.094 1.094 -0.002
C9–H23 1.098 1.098 -0.002
C11–H24 1.087 1.087 -0.013
C11–H25 1.089 1.089 -0.026
C11–H26 1.099 1.099 -0.001
C12–H27 1.089 1.089 -0.011
C12–H28 1.100 1.100 -0.008
C12–H29 1.088 1.088 0.016
C13–H30 1.084 1.084 -0.028
C14–H31 1.080 1.080 0.008

**O=C[C@H](Cl)CCCO**

Energy above the relaxed shape: 4.532 eV

17
positions, forces
O 1.766 -1.191 -0.865 0.063 -1.635 1.074
C 1.010 -1.863 -0.137 0.242 2.293 -4.488
C 0.197 -1.125 0.750 -4.634 1.553 5.175
Cl -0.537 -2.238 1.943 -0.310 -1.981 1.037
C -1.181 -0.393 0.303 6.008 -2.331 -8.091
C -0.681 0.768 -0.608 2.292 -2.192 -2.262
C 0.212 1.964 -0.128 5.376 -5.325 -8.490
O 1.443 1.562 0.491 0.834 -2.735 -4.981
H 0.542 -2.780 -0.516 0.839 -0.696 0.434
H 0.551 -0.465 1.544 1.312 0.378 -1.338
H -1.626 0.082 0.989 -3.419 2.247 6.099
H -1.811 -1.069 -0.357 0.633 0.742 1.239
H -0.173 0.262 -1.472 0.624 0.055 0.756
H -1.463 0.997 -1.250 -2.146 1.826 -0.496
H 0.281 2.659 -0.987 0.324 -0.208 0.687
H -0.331 2.221 0.517 -7.192 5.427 9.680
H 1.801 0.876 -0.352 -0.845 2.583 3.963

Bond to hydrogen, length, relaxed length, force on H away from its neighbour:
C2–H9 1.097 1.102 0.074
C3–H10 1.091 1.084 -0.319
C5–H11 0.946 1.091 7.162
C5–H12 1.136 1.092 -1.513
C6–H13 1.123 1.092 -0.324
C6–H14 1.037 1.092 2.328
C7–H15 1.107 1.094 -0.643
C7–H16 0.881 1.090 13.096
O8–H17 1.144 0.963 -4.732

**C[C@H]1C=C1C=O**

Energy above the relaxed shape: 5.978 eV

12
positions, forces
C -0.244 -0.513 -1.544 16.344 -11.852 2.193
C 0.779 -0.198 -0.252 -3.490 -10.213 -6.018
C 0.774 1.006 0.109 4.913 17.281 0.871
C 0.002 0.420 0.841 -0.420 -3.766 0.028
C -0.882 0.092 1.743 -2.098 7.048 8.096
O -1.471 -0.776 2.216 -2.511 -6.661 -0.283
H 0.659 -0.608 -2.370 -2.551 0.916 1.061
H -0.951 -0.063 -1.801 -10.496 7.646 -3.241
H -0.444 -1.700 -1.601 -0.087 2.617 0.740
H 1.599 -0.873 -0.100 0.124 -0.554 -0.139
H 1.186 2.103 0.088 -0.570 -2.241 -0.692
H -1.051 1.003 2.679 0.842 -0.219 -2.615

Bond to hydrogen, length, relaxed length, force on H away from its neighbour:
C1–H7 1.227 1.090 -2.662
C1–H8 0.877 1.089 13.341
C1–H9 1.205 1.090 -2.598
C2–H10 1.073 1.087 0.424
C3–H11 1.172 1.075 -2.286
C5–H12 1.317 1.101 -2.118

**C#C/C=C\C=C/NC(C)=O**

Energy above the relaxed shape: 1.246 eV

19
positions, forces
C 1.910 3.532 -2.699 -2.142 -4.708 0.093
C 1.405 2.406 -2.684 0.844 1.266 0.528
C 0.888 1.054 -2.597 0.311 1.740 1.568
C 0.479 0.467 -1.432 -0.943 -2.786 -4.326
C 0.490 1.054 -0.194 -0.101 0.570 0.590
C 0.023 0.450 0.885 -0.017 -0.518 3.322
N -0.469 -0.865 1.032 0.538 0.403 -1.857
C -0.857 -1.457 2.185 -1.174 4.405 4.409
C -1.543 -2.743 2.152 0.849 0.222 -5.910
O -0.879 -0.780 3.282 0.725 -2.084 -3.151
H 2.315 4.446 -2.761 1.120 2.608 -0.160
H 0.836 0.601 -3.531 -0.266 -1.156 -1.256
H -0.005 -0.591 -1.615 1.128 2.054 0.617
H 0.853 2.062 -0.150 0.122 0.260 0.368
H 0.136 0.952 1.852 -0.379 -0.290 -0.317
H -0.608 -1.373 0.169 0.081 -0.093 0.326
H -1.195 -3.243 1.142 -1.069 0.443 1.883
H -1.218 -3.297 2.905 1.180 -2.485 3.304
H -2.597 -2.617 2.168 -0.808 0.146 -0.031

Bond to hydrogen, length, relaxed length, force on H away from its neighbour:
C1–H11 1.002 1.062 2.843
C3–H12 1.039 1.081 1.646
C4–H13 1.178 1.084 -2.405
C5–H14 1.072 1.081 0.301
C6–H15 1.095 1.079 -0.452
N7–H16 1.011 1.003 -0.243
C9–H17 1.179 1.086 -2.116
C9–H18 0.990 1.086 4.292
C9–H19 1.062 1.089 0.819